Heats of reaction (computed, gas phase, 298.15 K, ±0.6 kcal/mol)

reaction: type, reaction enthalpy (kcal/mol)
C#CCC(=O)OCC1CC1 + methane (C) = C#CCC(=O)OC + methylcyclopropane (CC1CC1): exchange of groups with methane, 5.7
C#CCC(=O)OCC1CC1 + methane (C) = acetylene (C#C) + CCC(=O)OCC1CC1: exchange of groups with methane, 3.7